# Reaction thermochemistry, calculated (isolated molecules, 298.15 K, machine-learned potential, ±2 kJ/mol)

reaction	type	ΔH (kJ/mol)
N#CCC#CCCO + ClCl -> N#CC(Cl)C#CCCO + Cl	chlorination of a saturated carbon	-86
N#CCC#CCCl + [H][H] -> N#CCC=CCCl	hydrogenation of the C#C bond to C=C	-191
N#CCC#CCS + C -> C#N + CCC#CCS	exchange of groups with methane	22
N#CCC#CC[N+](=O)[O-] + ClCl -> N#CC(Cl)C#CC[N+](=O)[O-] + Cl	chlorination of a saturated carbon	-85
NC(=O)CC#CCBr + [H][H] -> NC(=O)CC=CCBr	hydrogenation of the C#C bond to C=C	-173
NC(=O)CC#CCC(N)=O + [H][H] -> NC(=O)CC=CCC(N)=O	hydrogenation of the C#C bond to C=C	-166
NC(=O)CC#CCCc1ccccc1 + ClCl -> NC(=O)CC#CCC(Cl)c1ccccc1 + Cl	chlorination of a saturated carbon	-123
NC(=O)CC#CCCl + O -> N + O=C(O)CC#CCCl	hydrolysis of the C(=O)-N bond	17